Calculated heats of reaction (isolated molecules, 298.15 K, machine-learned potential, ±3 kJ/mol)

reaction	type	heat of reaction (kJ/mol)
CSc1ccc(N)[nH]1 + 2 water, O → CSc1ccc([N+](=O)[O-])[nH]1 + 3 hydrogen, [H][H]	reverse of the reduction of the nitro group with hydrogen	447.6
CC(C)(C)C(N)(Cl)C(=O)NC[N+](=O)[O-] + hydrogen chloride, Cl → CC(C)(C)C(N)C(=O)NC[N+](=O)[O-] + chlorine, ClCl	reverse of the chlorination of a saturated carbon	123.4
O=[N+]([O-])c1ccc(-c2cc(Br)on2)cc1Cl + hydrogen chloride, Cl → O=[N+]([O-])c1ccc(-c2cc(Br)on2)cc1 + chlorine, ClCl	reverse of the chlorination of the aromatic ring	91.5
N#CCC[SiH2]C1CC1Cl + hydrogen chloride, Cl → N#CCC[SiH2]C1CC1 + chlorine, ClCl	reverse of the chlorination of a saturated carbon	119.2
O=[N+]([O-])c1ccc(-c2cc(Cl)no2)cc1 + hydrogen chloride, Cl → O=[N+]([O-])c1ccc(-c2ccno2)cc1 + chlorine, ClCl	reverse of the chlorination of the aromatic ring	108.5
CC=CCN + propane, CCC → CCC(C)=CCN + methane, C	reverse of the exchange of groups with methane	-16.0